# Isomers, calculated (isolated molecules, 298.15 K)

## C9H9F3O2 (±0.01 eV)

| isomer | ΔH relative to the lowest isomer listed (eV) |
| --- | --- |
| C#CC[C@@H](/C=C/OC(F)(F)F)OC=C | 0.029 |
| C#CC[C@@H](/C=C\OC(F)(F)F)OC=C | 0.000 |

## C8H9FO2 (±0.009 eV)

| isomer | ΔH relative to the lowest isomer listed (eV) |
| --- | --- |
| CC(=O)O[C@H]1C=C[C@@H](F)C=C1 | 0.000 |
| CC(=O)O[C@H]1C=C[C@H](F)C=C1 | 0.002 |

## C7H11NO2 (±0.02 eV)

| isomer | ΔH relative to the lowest isomer listed (eV) |
| --- | --- |
| C=C[C@@H](N)O/C=C/C(C)=O | 0.347 |
| C=C(C)C/C(=N\O)C(C)=O | 0.976 |
| C=CO[C@@H](C=C)NC(C)=O | 0.030 |
| C=C(C)[C@@H]1NC(=O)[C@H]1OC | 0.368 |
| C=CCC(=N)OC[C@@H]1CO1 | 1.229 |
| C=CC[C@@H]1C(=O)N[C@H]1CO | 0.000 |
| COc1cocc1N(C)C | 0.939 |
| CC(=O)OC=C=CN(C)C | 0.926 |

## C11H12FN3O2 (±0.03 eV)

| isomer | ΔH relative to the lowest isomer listed (eV) |
| --- | --- |
| CCO[C@@](F)(Cc1ccccc1)c1nnon1 | 3.223 |
| C=C(C(N)=O)c1c(F)cccc1NC(=O)CN | 0.000 |

## C13H14F3N3O2 (±0.04 eV)

| isomer | ΔH relative to the lowest isomer listed (eV) |
| --- | --- |
| C#C[C@@H]1C[C@H](C)C[C@](C(=O)c2nn[nH]c2O)(C(F)(F)F)C1 | 1.772 |
| FC(F)(F)O[C@@H](c1nccc2ocnc12)N1CCCCC1 | 0.000 |
| O=C(N[C@@]12CCC[C@@H]1C[C@@H]2OC(F)(F)F)c1ccnnc1 | 0.826 |

## C4H3N3O (±0.016 eV)

| isomer | ΔH relative to the lowest isomer listed (eV) |
| --- | --- |
| C#Cn1ncc(O)n1 | 2.806 |
| N#Cc1coc(N)n1 | 0.000 |
| O=Cc1cnnnc1 | 1.963 |
| N#Cc1nc(N)co1 | 0.398 |
| C#Cc1nc(O)n[nH]1 | 1.443 |
| O=Cc1cncnn1 | 1.194 |
| O=Cc1nccnn1 | 1.313 |
| N#Cc1cc(N)on1 | 1.200 |

## C16H23N3O2S2 (±0.014 eV)

| isomer | ΔH relative to the lowest isomer listed (eV) |
| --- | --- |
| O=C(N[C@@H]1CCSc2[nH]ncc21)[C@@]12CCS[C@H]1CCCCOC2 | 0.064 |
| O=C(N[C@@H]1CCSc2[nH]ncc21)[C@@]12CCS[C@@H]1CCCCOC2 | 0.000 |
| O=C(N[C@@H]1CCSc2[nH]ncc21)[C@]12CCS[C@@H]1CCCCOC2 | 0.062 |
| O=C(N[C@@H]1CCSc2[nH]ncc21)[C@]12CCS[C@H]1CCCCOC2 | 0.091 |

## C7H12O2S (±0.009 eV)

| isomer | ΔH relative to the lowest isomer listed (eV) |
| --- | --- |
| CSC/C=C/COC(C)=O | 0.000 |
| CSC/C=C\COC(C)=O | 0.037 |